**Calculated conformers (gas phase, atoms numbered as in the SMILES, hydrogens last, from a machine-learned potential, ±0.4 kJ/mol)**

C=C[C@@H]1CCC[C@@H]2CCC[C@H]21:

conformer	shape	relative energy (kJ/mol)
1	C1-C2-C3-C4 -119°; C2 on C3 equatorial; C8 on C7 equatorial; C10 on C11 equatorial	0.0
2	C1-C2-C3-C4 108°; C2 on C3 equatorial; C8 on C7 equatorial; C10 on C11 equatorial	4.3
3	C1-C2-C3-C4 -122°	26.7
4	C1-C2-C3-C4 125°	28.1
5	C1-C2-C3-C4 6°	29.5

C=C[C@@H]1CCC[C@H]2CCC[C@H]21:

conformer	shape	relative energy (kJ/mol)
1	C1-C2-C3-C4 -118°; C2 on C3 equatorial; C8 on C7 axial; C10 on C11 equatorial	0.0
2	C1-C2-C3-C4 115°; C2 on C3 equatorial; C8 on C7 axial; C10 on C11 equatorial	4.9
3	C1-C2-C3-C4 7°; C2 on C3 equatorial; C8 on C7 axial; C10 on C11 equatorial	5.0
4	C1-C2-C3-C4 127°; C2 on C3 axial; C8 on C7 equatorial; C10 on C11 axial	6.7
5	C1-C2-C3-C4 -9°; C2 on C3 axial; C8 on C7 equatorial; C10 on C11 axial	7.9

CCO/C=C/C[C@@H](C)[C@@H]1CN[C@H](Oc2nc[nH]n2)C1:

conformer	shape	relative energy (kJ/mol)
1	C1-C2-O3-C4 -180°; C2-O3-C4-C5 0°; C4-C5-C6-C7 115°; C5-C6-C7-C8 68°; C6-C7-C9-C10 68°	0.0
2	C1-C2-O3-C4 179°; C2-O3-C4-C5 1°; C4-C5-C6-C7 111°; C5-C6-C7-C8 59°; C6-C7-C9-C10 -64°	0.4
3	C1-C2-O3-C4 -80°; C2-O3-C4-C5 0°; C4-C5-C6-C7 113°; C5-C6-C7-C8 59°; C6-C7-C9-C10 -66°	1.7
4	C1-C2-O3-C4 80°; C2-O3-C4-C5 1°; C4-C5-C6-C7 -117°; C5-C6-C7-C8 63°; C6-C7-C9-C10 178°	6.6
5	C1-C2-O3-C4 -178°; C2-O3-C4-C5 140°; C4-C5-C6-C7 118°; C5-C6-C7-C8 158°; C6-C7-C9-C10 180°	6.8

CCO/C=C/C[C@@H](C)[C@H]1CN[C@@H](Oc2nc[nH]n2)C1:

conformer	shape	relative energy (kJ/mol)
1	C1-C2-O3-C4 83°; C2-O3-C4-C5 -3°; C4-C5-C6-C7 110°; C5-C6-C7-C8 -72°; C6-C7-C9-C10 -82°	0.0
2	C1-C2-O3-C4 74°; C2-O3-C4-C5 -159°; C4-C5-C6-C7 112°; C5-C6-C7-C8 -68°; C6-C7-C9-C10 53°	4.9
3	C1-C2-O3-C4 -173°; C2-O3-C4-C5 -159°; C4-C5-C6-C7 108°; C5-C6-C7-C8 -68°; C6-C7-C9-C10 159°	7.0
4	C1-C2-O3-C4 180°; C2-O3-C4-C5 1°; C4-C5-C6-C7 113°; C5-C6-C7-C8 -67°; C6-C7-C9-C10 56°	9.4
5	C1-C2-O3-C4 180°; C2-O3-C4-C5 0°; C4-C5-C6-C7 -116°; C5-C6-C7-C8 72°; C6-C7-C9-C10 -58°	10.2

CSCC(=O)SCc1ccc(F)cc1:

conformer	shape	relative energy (kJ/mol)
1	C1-S2-C3-C4 56°; S2-C3-C4-O5 -98°; C3-C4-S6-C7 -167°; C4-S6-C7-C8 73°; S6-C7-C8-C9 67°	0.0
2	C1-S2-C3-C4 -70°; S2-C3-C4-O5 84°; C3-C4-S6-C7 178°; C4-S6-C7-C8 89°; S6-C7-C8-C9 -94°	1.2
3	C1-S2-C3-C4 -70°; S2-C3-C4-O5 83°; C3-C4-S6-C7 177°; C4-S6-C7-C8 93°; S6-C7-C8-C9 91°	1.2
4	C1-S2-C3-C4 -69°; S2-C3-C4-O5 85°; C3-C4-S6-C7 177°; C4-S6-C7-C8 177°; S6-C7-C8-C9 91°	4.8
5	C1-S2-C3-C4 71°; S2-C3-C4-O5 -82°; C3-C4-S6-C7 -176°; C4-S6-C7-C8 -172°; S6-C7-C8-C9 -91°	4.9

O=C1N[C@@H](c2ccc(F)cc2)[C@@H]1CCO:

conformer	shape	relative energy (kJ/mol)
1	N3-C4-C5-C6 -153°; C4-C12-C13-C14 -169°; C12-C13-C14-O15 75°; C13-C14-O15-H27 -60°; hydrogen bond O15-H···O1 1.94 Å	0.0
2	N3-C4-C5-C6 35°; C4-C12-C13-C14 80°; C12-C13-C14-O15 -62°; C13-C14-O15-H27 177°	7.4
3	N3-C4-C5-C6 30°; C4-C12-C13-C14 -74°; C12-C13-C14-O15 -82°; C13-C14-O15-H27 60°; hydrogen bond O15-H···O1 2.00 Å	9.1
4	N3-C4-C5-C6 -155°; C4-C12-C13-C14 -37°; C12-C13-C14-O15 -44°; C13-C14-O15-H27 -52°	9.7
5	N3-C4-C5-C6 31°; C4-C12-C13-C14 -173°; C12-C13-C14-O15 -66°; C13-C14-O15-H27 169°	10.6